# Bond dissociation enthalpy by substituent (calculated, gas phase, 298.15 K, machine-learned potential, ±0.02 eV)

{"substituent": "isopropyl", "molecule": "CC(=O)OCC(O)CC(C)C", "product": "CC(=O)O[CH]C(O)CC(C)C + [H]", "bond_dissociation_enthalpy_ev": 4.332}
{"substituent": "benzyl", "molecule": "CC(=O)OCC(O)CCc1ccccc1", "product": "CC(=O)O[CH]C(O)CCc1ccccc1 + [H]", "bond_dissociation_enthalpy_ev": 4.312}
{"substituent": "phenyl", "molecule": "CC(=O)OCC(O)Cc1ccccc1", "product": "CC(=O)O[CH]C(O)Cc1ccccc1 + [H]", "bond_dissociation_enthalpy_ev": 4.333}
{"substituent": "ethynyl", "molecule": "C#CCC(O)COC(C)=O", "product": "C#CCC(O)[CH]OC(C)=O + [H]", "bond_dissociation_enthalpy_ev": 4.355}
{"substituent": "H", "molecule": "CC(=O)OCC(C)O", "product": "CC(=O)O[CH]C(C)O + [H]", "bond_dissociation_enthalpy_ev": 4.314}
{"substituent": "carboxy", "molecule": "CC(=O)OCC(O)CC(=O)O", "product": "CC(=O)O[CH]C(O)CC(=O)O + [H]", "bond_dissociation_enthalpy_ev": 4.315}
{"substituent": "acetyl", "molecule": "CC(=O)CC(O)COC(C)=O", "product": "CC(=O)CC(O)[CH]OC(C)=O + [H]", "bond_dissociation_enthalpy_ev": 4.364}
{"substituent": "acetoxy", "molecule": "CC(=O)OCC(O)COC(C)=O", "product": "CC(=O)O[CH]C(O)COC(C)=O + [H]", "bond_dissociation_enthalpy_ev": 4.293}
{"substituent": "acetamido", "molecule": "CC(=O)NCC(O)COC(C)=O", "product": "CC(=O)NCC(O)[CH]OC(C)=O + [H]", "bond_dissociation_enthalpy_ev": 4.288}
{"substituent": "mercapto", "molecule": "CC(=O)OCC(O)CS", "product": "CC(=O)O[CH]C(O)CS + [H]", "bond_dissociation_enthalpy_ev": 4.366}
{"substituent": "ethyl", "molecule": "CCCC(O)COC(C)=O", "product": "CCCC(O)[CH]OC(C)=O + [H]", "bond_dissociation_enthalpy_ev": 4.329}
{"substituent": "cyclopropyl", "molecule": "CC(=O)OCC(O)CC1CC1", "product": "CC(=O)O[CH]C(O)CC1CC1 + [H]", "bond_dissociation_enthalpy_ev": 4.312}
{"substituent": "methoxy", "molecule": "COCC(O)COC(C)=O", "product": "COCC(O)[CH]OC(C)=O + [H]", "bond_dissociation_enthalpy_ev": 4.328}
{"substituent": "chloro", "molecule": "CC(=O)OCC(O)CCl", "product": "CC(=O)O[CH]C(O)CCl + [H]", "bond_dissociation_enthalpy_ev": 4.337}
{"substituent": "vinyl", "molecule": "C=CCC(O)COC(C)=O", "product": "C=CCC(O)[CH]OC(C)=O + [H]", "bond_dissociation_enthalpy_ev": 4.334}
{"substituent": "dimethylamino", "molecule": "CC(=O)OCC(O)CN(C)C", "product": "CC(=O)O[CH]C(O)CN(C)C + [H]", "bond_dissociation_enthalpy_ev": 4.305}
{"substituent": "hydroxymethyl", "molecule": "CC(=O)OCC(O)CCO", "product": "CC(=O)O[CH]C(O)CCO + [H]", "bond_dissociation_enthalpy_ev": 4.332}
{"substituent": "cyano", "molecule": "CC(=O)OCC(O)CC#N", "product": "CC(=O)O[CH]C(O)CC#N + [H]", "bond_dissociation_enthalpy_ev": 4.358}
{"substituent": "methylthio", "molecule": "CSCC(O)COC(C)=O", "product": "CSCC(O)[CH]OC(C)=O + [H]", "bond_dissociation_enthalpy_ev": 4.304}
{"substituent": "methylsulfonyl", "molecule": "CC(=O)OCC(O)CS(C)(=O)=O", "product": "CC(=O)O[CH]C(O)CS(C)(=O)=O + [H]", "bond_dissociation_enthalpy_ev": 4.367}

{"substituent": "aminomethyl", "molecule": "CCCNC(=O)NCCN", "product": "CCC[NH] + NCCN[C]=O", "bond_dissociation_enthalpy_ev": 4.039}
{"substituent": "H", "molecule": "CCCNC(=O)NC", "product": "CCC[NH] + CN[C]=O", "bond_dissociation_enthalpy_ev": 4.056}
{"substituent": "isopropyl", "molecule": "CCCNC(=O)NCC(C)C", "product": "CCC[NH] + CC(C)CN[C]=O", "bond_dissociation_enthalpy_ev": 4.059}
{"substituent": "benzyl", "molecule": "CCCNC(=O)NCCc1ccccc1", "product": "CCC[NH] + O=[C]NCCc1ccccc1", "bond_dissociation_enthalpy_ev": 4.103}
{"substituent": "fluoro", "molecule": "CCCNC(=O)NCF", "product": "CCC[NH] + O=[C]NCF", "bond_dissociation_enthalpy_ev": 4.158}
{"substituent": "mercapto", "molecule": "CCCNC(=O)NCS", "product": "CCC[NH] + O=[C]NCS", "bond_dissociation_enthalpy_ev": 4.161}
{"substituent": "carbamoyl", "molecule": "CCCNC(=O)NCC(N)=O", "product": "CCC[NH] + NC(=O)CN[C]=O", "bond_dissociation_enthalpy_ev": 4.137}
{"substituent": "acetamido", "molecule": "CCCNC(=O)NCNC(C)=O", "product": "CCC[NH] + CC(=O)NCN[C]=O", "bond_dissociation_enthalpy_ev": 4.161}
{"substituent": "hydroxymethyl", "molecule": "CCCNC(=O)NCCO", "product": "CCC[NH] + O=[C]NCCO", "bond_dissociation_enthalpy_ev": 4.110}
{"substituent": "formyl", "molecule": "CCCNC(=O)NCC=O", "product": "CCC[NH] + O=[C]NCC=O", "bond_dissociation_enthalpy_ev": 4.118}
{"substituent": "acetoxy", "molecule": "CCCNC(=O)NCOC(C)=O", "product": "CCC[NH] + CC(=O)OCN[C]=O", "bond_dissociation_enthalpy_ev": 4.147}
{"substituent": "tert-butyl", "molecule": "CCCNC(=O)NCC(C)(C)C", "product": "CCC[NH] + CC(C)(C)CN[C]=O", "bond_dissociation_enthalpy_ev": 4.047}
{"substituent": "chloro", "molecule": "CCCNC(=O)NCCl", "product": "CCC[NH] + O=[C]NCCl", "bond_dissociation_enthalpy_ev": 4.184}
{"substituent": "methoxycarbonyl", "molecule": "CCCNC(=O)NCC(=O)OC", "product": "CCC[NH] + COC(=O)CN[C]=O", "bond_dissociation_enthalpy_ev": 4.098}
{"substituent": "trifluoromethyl", "molecule": "CCCNC(=O)NCC(F)(F)F", "product": "CCC[NH] + O=[C]NCC(F)(F)F", "bond_dissociation_enthalpy_ev": 4.143}
{"substituent": "phenyl", "molecule": "CCCNC(=O)NCc1ccccc1", "product": "CCC[NH] + O=[C]NCc1ccccc1", "bond_dissociation_enthalpy_ev": 4.085}
{"substituent": "cyano", "molecule": "CCCNC(=O)NCC#N", "product": "CCC[NH] + N#CCN[C]=O", "bond_dissociation_enthalpy_ev": 4.169}
{"substituent": "carboxy", "molecule": "CCCNC(=O)NCC(=O)O", "product": "CCC[NH] + O=[C]NCC(=O)O", "bond_dissociation_enthalpy_ev": 4.105}
{"substituent": "dimethylamino", "molecule": "CCCNC(=O)NCN(C)C", "product": "CCC[NH] + CN(C)CN[C]=O", "bond_dissociation_enthalpy_ev": 4.120}
{"substituent": "bromo", "molecule": "CCCNC(=O)NCBr", "product": "CCC[NH] + O=[C]NCBr", "bond_dissociation_enthalpy_ev": 4.207}

{"substituent": "allyl", "molecule": "C=CCC(O)(CC(N)=O)OC", "product": "C=CC[C](O)OC + [CH2]C(N)=O", "bond_dissociation_enthalpy_ev": 3.864}
{"substituent": "trifluoromethoxy", "molecule": "COC(O)(CC(N)=O)OC(F)(F)F", "product": "CO[C](O)OC(F)(F)F + [CH2]C(N)=O", "bond_dissociation_enthalpy_ev": 3.946}
{"substituent": "aminomethyl", "molecule": "COC(O)(CN)CC(N)=O", "product": "CO[C](O)CN + [CH2]C(N)=O", "bond_dissociation_enthalpy_ev": 3.764}
{"substituent": "chloromethyl", "molecule": "COC(O)(CCl)CC(N)=O", "product": "CO[C](O)CCl + [CH2]C(N)=O", "bond_dissociation_enthalpy_ev": 3.772}
{"substituent": "cyclopropyl", "molecule": "COC(O)(CC(N)=O)C1CC1", "product": "CO[C](O)C1CC1 + [CH2]C(N)=O", "bond_dissociation_enthalpy_ev": 3.862}
{"substituent": "H", "molecule": "COC(O)CC(N)=O", "product": "CO[CH]O + [CH2]C(N)=O", "bond_dissociation_enthalpy_ev": 3.859}